Calculated deprotonation enthalpies (gas phase, 298.15 K, from a machine-learned potential, ±1.9 kJ/mol):

NCCC(=O)OCCc1ccccc1

ion formed: atom | deprotonation enthalpy (kJ/mol)
NC[CH-]C(=O)OCCc1ccccc1: C | 1529
[NH-]CCC(=O)OCCc1ccccc1: N | 1622

NCCC(=O)OCCl

NC[CH-]C(=O)OCCl: C | 1498
[NH-]CCC(=O)OCCl: N | 1612

NCCC(=O)OCN

NC[CH-]C(=O)OCN: C | 1523
[NH-]CCC(=O)OCN: N | 1604

NCCC(=O)OCO

NC[CH-]C(=O)OCO: C | 1502
[NH-]CCC(=O)OCO: N | 1628

NCCC(=O)OCS

NCCC(=O)OC[S-]: S | 1436
NC[CH-]C(=O)OCS: C | 1515
[NH-]CCC(=O)OCS: N | 1627

NCCC(=O)OC[N+](=O)[O-]

NCCC(=O)O[CH-][N+](=O)[O-]: C | 1465
NC[CH-]C(=O)OC[N+](=O)[O-]: C | 1482
[NH-]CCC(=O)OC[N+](=O)[O-]: N | 1601

NCCC(=O)OCc1ccccc1

NC[CH-]C(=O)OCc1ccccc1: C | 1523
[NH-]CCC(=O)OCc1ccccc1: N | 1631

NCCOC(=O)CBr

NCCOC(=O)[CH-]Br: C | 1492
[NH-]CCOC(=O)CBr: N | 1621